**Heats of reaction, computed (isolated molecules, 298.15 K, ±0.7 kcal/mol)**

{"reaction": "C=CC(S)SC=CSC + Br -> C=CC(S)SC(Br)CSC", "heat_of_reaction_kcal_per_mol": -14.0, "delta_g_kcal_per_mol": -2.7, "log10_k": 2.0}
{"reaction": "C=CC(S)SC=CSC + BrBr -> C=CC(S)SC(Br)C(Br)SC", "heat_of_reaction_kcal_per_mol": -23.5, "delta_g_kcal_per_mol": -11.4, "log10_k": 8.4}
{"reaction": "O=[N+]([O-])C1CCCC(c2ccccc2)N1 + O[N+](=O)[O-] -> O=[N+]([O-])c1ccccc1C1CCCC([N+](=O)[O-])N1 + O", "heat_of_reaction_kcal_per_mol": -26.0, "delta_g_kcal_per_mol": -24.2, "log10_k": 17.7}
{"reaction": "O=[N+]([O-])C1CCCC(c2ccccc2)N1 + ClCl -> O=[N+]([O-])C1CCC(Cl)C(c2ccccc2)N1 + Cl", "heat_of_reaction_kcal_per_mol": -26.8, "delta_g_kcal_per_mol": -26.2, "log10_k": 19.2}
{"reaction": "C#CC1CCN(C(C)=O)CC1 + ClCl -> C#CC1CCN(C(C)=O)C(Cl)C1 + Cl", "heat_of_reaction_kcal_per_mol": -30.5, "delta_g_kcal_per_mol": -29.9, "log10_k": 21.9}
{"reaction": "C#CC1CCN(C(C)=O)CC1 + ClCl -> C#CC1CCN(C(C)=O)CC1Cl + Cl", "heat_of_reaction_kcal_per_mol": -30.7, "delta_g_kcal_per_mol": -29.9, "log10_k": 21.9}